Conformers (calculated, gas phase, atoms numbered as in the SMILES, hydrogens last, ±0.1 kcal/mol):

**C=C[C@@H](N)S/C=C/C(=O)O**

conformer: shape, relative energy (kcal/mol)
1: C1-C2-C3-N4 1°; C2-C3-N4-H15 -179°; C2-C3-S5-C6 -61°; C3-S5-C6-C7 -170°; C6-C7-C8-O9 -2°, 0.00
2: C1-C2-C3-N4 129°; C2-C3-N4-H15 177°; C2-C3-S5-C6 61°; C3-S5-C6-C7 175°; C6-C7-C8-O9 1°, 0.87
3: C1-C2-C3-N4 -9°; C2-C3-N4-H15 -60°; C2-C3-S5-C6 -63°; C3-S5-C6-C7 176°; C6-C7-C8-O9 -180°, 1.09
4: C1-C2-C3-N4 129°; C2-C3-N4-H15 177°; C2-C3-S5-C6 62°; C3-S5-C6-C7 167°; C6-C7-C8-O9 180°, 1.40
5: C1-C2-C3-N4 124°; C2-C3-N4-H15 -56°; C2-C3-S5-C6 -66°; C3-S5-C6-C7 170°; C6-C7-C8-O9 2°, 1.60

**C=C[C@@H](N)S/C=C\C(=O)O**

1: C1-C2-C3-N4 2°; C2-C3-N4-H15 -179°; C2-C3-S5-C6 -59°; C3-S5-C6-C7 -174°; C6-C7-C8-O9 -2°, 0.00
2: C1-C2-C3-N4 124°; C2-C3-N4-H15 -58°; C2-C3-S5-C6 -69°; C3-S5-C6-C7 176°; C6-C7-C8-O9 2°, 0.92
3: C1-C2-C3-N4 8°; C2-C3-N4-H15 180°; C2-C3-S5-C6 73°; C3-S5-C6-C7 -178°; C6-C7-C8-O9 -1°, 1.24
4: C1-C2-C3-N4 128°; C2-C3-N4-H15 179°; C2-C3-S5-C6 172°; C3-S5-C6-C7 176°; C6-C7-C8-O9 1°, 2.12
5: C1-C2-C3-N4 121°; C2-C3-N4-H15 -59°; C2-C3-S5-C6 -180°; C3-S5-C6-C7 -176°; C6-C7-C8-O9 178°, 2.76

**C=C[C@@H](N)S/C=C/C(N)=O**

1: C1-C2-C3-N4 2°; C2-C3-N4-H15 180°; C2-C3-S5-C6 -62°; C3-S5-C6-C7 -170°; C6-C7-C8-N9 178°, 0.00
2: C1-C2-C3-N4 6°; C2-C3-N4-H15 65°; C2-C3-S5-C6 168°; C3-S5-C6-C7 167°; C6-C7-C8-N9 -179°, 0.20
3: C1-C2-C3-N4 129°; C2-C3-N4-H15 177°; C2-C3-S5-C6 62°; C3-S5-C6-C7 175°; C6-C7-C8-N9 -179°, 0.96
4: C1-C2-C3-N4 -10°; C2-C3-N4-H15 180°; C2-C3-S5-C6 -62°; C3-S5-C6-C7 179°; C6-C7-C8-N9 -179°, 1.08
5: C1-C2-C3-N4 8°; C2-C3-N4-H15 -179°; C2-C3-S5-C6 71°; C3-S5-C6-C7 -171°; C6-C7-C8-N9 179°, 1.38